Electron affinities of radicals, computed (gas phase, 298.15 K, machine-learned potential, ±1.9 kJ/mol)

radical: anion; electron affinity (kJ/mol)
[NH]Cc1ccsn1: [NH-]Cc1ccsn1; 110
C#CCC([NH])CCl: C#CCC([NH-])CCl; 151
COC1CCCC(C[O])C1: COC1CCCC(C[O-])C1; 191
[O]CCc1nn[nH]n1: [O-]CCc1nn[nH]n1; 206
N#CC([NH])C(=O)OCO: N#CC([NH-])C(=O)OCO; 217
N#C[C](N)C(=O)OCO: N#C[C-](N)C(=O)OCO; 223
CS(=O)(=O)[CH]C=CCl: CS(=O)(=O)[CH-]C=CCl; 224
CC(=O)[C](CO)CO: CC(=O)[C-](CO)CO; 227
[CH2]S(=O)(=O)CC=CCl: [CH2-]S(=O)(=O)CC=CCl; 235
[CH2]C(=O)C(CO)CO: [CH2-]C(=O)C(CO)CO; 244
[CH2]C(=O)Oc1cccc(C(=O)NCCl)c1: [CH2-]C(=O)Oc1cccc(C(=O)NCCl)c1; 247
C#CC([O])C=CF: C#CC([O-])C=CF; 255
CC(=O)C(C[O])CO: CC(=O)C(C[O-])CO; 270
[C]#CCC(N)CCl: [C-]#CCC(N)CCl; 317
[C]#CC(O)C=CF: [C-]#CC(O)C=CF; 340
CC(=O)Oc1cccc(C(=O)[N]CCl)c1: CC(=O)Oc1cccc(C(=O)[N-]CCl)c1; 346
OCCC1=N[N]N=N1: OCCc1nn[n-]n1; 411